Calculated forces (eV/Å, ±0.009) and positions (Å), distorted molecules. Atoms in the order of the SMILES, hydrogens last

# CC(=O)O[C@@H](CS(C)(=O)=O)C(=O)O

Energy above the relaxed shape: 0.577 eV

atom Fx Fy Fz x y z
C1 -1.360 -0.177 -1.363 -0.288 -0.374 -2.982
C2 8.221 2.138 2.833 0.288 -0.506 -1.690
O3 -5.163 -1.411 -1.370 1.530 -0.158 -1.417
O4 -1.686 -0.662 0.243 -0.451 -0.986 -0.716
C5 0.347 0.138 0.148 -0.002 -0.918 0.634
C6 -0.082 0.004 -0.079 -0.718 0.192 1.388
S7 0.120 0.058 -0.096 -0.405 1.850 0.812
C8 -0.015 -0.035 0.047 1.329 2.079 1.039
O9 -0.065 -0.023 0.039 -0.685 1.899 -0.595
O10 -0.036 -0.008 0.033 -1.102 2.723 1.707
C11 -0.031 -0.019 0.009 -0.281 -2.249 1.331
O12 0.001 0.047 -0.081 -0.062 -2.395 2.499
O13 -0.017 -0.017 -0.056 -0.767 -3.222 0.558
H14 -0.127 0.025 -0.146 -1.009 0.440 -2.912
H15 0.115 -0.024 0.240 0.439 -0.159 -3.756
H16 -0.187 0.040 -0.261 -0.828 -1.291 -3.205
H17 -0.020 0.005 -0.092 1.078 -0.774 0.646
H18 0.014 -0.030 -0.013 -0.449 0.153 2.441
H19 0.009 0.003 0.010 -1.801 0.089 1.298
H20 -0.011 0.007 -0.008 1.574 1.924 2.087
H21 -0.004 0.027 -0.010 1.518 3.112 0.760
H22 -0.008 -0.028 -0.053 1.872 1.405 0.382
H23 -0.017 -0.058 0.028 -0.892 -2.863 -0.331

Bond to hydrogen, length, relaxed length, force on H away from its neighbour:
C1–H14 1.090 1.090 0.093
C1–H15 1.083 1.083 -0.099
C1–H16 1.087 1.087 0.113
C5–H17 1.090 1.090 -0.020
C6–H18 1.088 1.088 -0.008
C6–H19 1.092 1.092 -0.010
C8–H20 1.087 1.087 -0.011
C8–H21 1.087 1.087 0.028
C8–H22 1.087 1.087 0.045
O13–H23 0.967 0.967 -0.045

# N[C@@](O)(CO)CC1CCC1

Energy above the relaxed shape: 9.542 eV

atom Fx Fy Fz x y z
N1 5.907 -2.710 -4.017 2.039 -0.553 -0.372
C2 -2.590 -0.606 2.951 0.973 -0.903 0.351
O3 1.910 -2.398 7.935 0.172 -1.868 -0.325
C4 -0.060 -1.865 1.023 1.454 -1.688 1.675
O5 -5.913 -0.047 -2.297 2.303 -2.976 1.255
C6 -0.163 -1.636 4.365 0.094 0.335 0.634
C7 -18.882 -8.020 13.127 -0.339 1.156 -0.548
C8 -0.306 2.783 -0.705 -1.305 2.232 -0.098
C9 7.055 -0.085 -3.418 -2.222 1.884 -1.336
C10 -3.695 10.156 15.462 -1.651 0.285 -1.365
H11 -0.684 0.408 0.701 2.667 0.209 -0.186
H12 -2.254 2.710 0.083 2.741 -1.452 -0.426
H13 -1.293 1.903 -7.129 -0.037 -1.747 -1.148
H14 -0.758 0.275 -1.477 2.202 -1.235 2.393
H15 1.370 -0.252 -1.559 0.555 -1.920 2.382
H16 3.720 2.713 2.960 1.476 -3.557 0.588
H17 2.210 1.336 -3.165 -0.801 -0.069 1.535
H18 -0.269 0.210 -0.122 0.754 0.939 1.287
H19 16.137 4.829 -11.962 0.325 1.323 -0.999
H20 0.804 -1.112 -0.785 -1.885 2.191 0.865
H21 -1.168 -1.752 -1.075 -0.791 3.289 0.068
H22 -1.977 -1.118 3.097 -1.648 2.389 -2.404
H23 -3.917 0.741 -0.010 -3.206 2.028 -1.355
H24 3.024 -5.174 -11.502 -1.366 0.019 -2.154
H25 1.791 -1.288 -2.481 -2.341 0.008 -0.450

Bond to hydrogen, length, relaxed length, force on H away from its neighbour:
N1–H11 1.005 1.012 0.012
N1–H12 1.142 1.014 -3.523
O3–H13 0.858 0.961 7.424
C4–H14 1.131 1.089 -1.328
C4–H15 1.167 1.094 -1.950
O5–H16 1.211 0.962 -5.473
C6–H17 1.333 1.092 -4.029
C6–H18 1.108 1.095 -0.118
C7–H19 0.820 1.091 20.633
C8–H20 1.125 1.091 -1.046
C8–H21 1.187 1.089 -2.216
C9–H22 1.313 1.089 -3.812
C9–H23 0.995 1.087 3.982
C10–H24 0.880 1.090 12.855
C10–H25 1.179 1.090 -2.671

# [N-]=[N+]=CCC(=O)NCC1CC1

Energy above the relaxed shape: 1.551 eV

atom Fx Fy Fz x y z
N1 -0.463 4.252 -1.989 -1.131 -4.758 0.532
N2 0.611 -5.782 2.730 -1.378 -3.683 0.047
C3 0.548 -1.234 -2.804 -1.872 -2.587 -0.370
C4 -1.951 4.260 -6.635 -2.073 -1.512 0.567
C5 -0.727 -0.773 4.841 -1.272 -0.228 -0.031
O6 -0.189 0.188 -2.596 -1.383 0.207 -1.121
N7 -0.396 0.410 -3.229 -0.614 0.447 0.992
C8 -3.290 1.134 1.906 0.207 1.626 0.590
C9 2.291 0.170 0.709 1.579 1.291 0.295
C10 -0.477 2.898 -0.572 2.292 2.219 -0.642
C11 -0.409 -3.759 -1.069 1.984 0.897 -1.095
H12 -0.184 0.634 1.540 -1.909 -2.573 -1.498
H13 1.495 -1.270 5.294 -1.808 -1.697 1.478
H14 0.797 -0.009 0.465 -3.150 -1.213 0.486
H15 0.485 -0.254 1.167 -0.531 -0.030 1.843
H16 0.707 -0.506 -0.811 0.073 2.314 1.477
H17 0.949 -1.216 0.738 -0.362 2.193 -0.222
H18 -0.625 0.211 -0.913 2.190 0.925 1.156
H19 0.723 0.019 0.406 3.301 2.509 -0.499
H20 0.572 -1.025 0.576 1.697 3.066 -1.085
H21 0.897 -0.039 0.179 1.096 0.775 -1.744
H22 -1.362 1.689 0.063 2.782 0.067 -1.191

Bond to hydrogen, length, relaxed length, force on H away from its neighbour:
C3–H12 1.129 1.075 -1.525
C4–H13 0.967 1.089 5.642
C4–H14 1.121 1.093 -0.802
N7–H15 0.979 1.004 1.179
C8–H16 1.131 1.091 -1.028
C8–H17 1.142 1.090 -1.601
C9–H18 1.117 1.082 -1.114
C10–H19 1.060 1.080 0.749
C10–H20 1.126 1.079 -1.300
C11–H21 1.107 1.079 -0.820
C11–H22 1.155 1.078 -2.159

# C=C[C@@H](O)Cc1ccccc1

Energy above the relaxed shape: 10.198 eV

atom Fx Fy Fz x y z
C1 -0.951 -9.361 10.064 3.573 1.490 0.972
C2 22.943 9.741 13.682 2.557 0.276 1.181
C3 -17.483 -4.564 -17.156 1.690 0.202 0.413
O4 0.472 -2.834 -0.926 1.707 -1.202 -0.003
C5 -5.902 2.395 4.459 0.326 0.350 0.918
C6 7.609 9.749 -0.386 -1.034 -0.077 0.119
C7 -3.579 -9.662 2.079 -1.470 -1.237 0.256
C8 4.650 -3.517 7.925 -2.496 -1.690 -0.675
C9 -8.158 2.428 -11.123 -2.852 -0.814 -1.441
C10 0.412 8.040 -3.883 -2.332 0.396 -1.681
C11 1.721 -3.438 3.055 -1.397 0.965 -0.911
H12 -1.442 5.560 -7.378 3.395 2.023 0.244
H13 -1.612 -0.770 -2.029 4.324 1.787 1.826
H14 -0.784 -1.297 0.738 2.896 -0.180 2.066
H15 0.248 0.697 1.000 1.759 0.682 -0.594
H16 0.321 1.272 0.591 0.958 -1.600 -0.499
H17 1.263 0.428 -1.556 0.108 -0.171 1.938
H18 0.458 -1.848 -1.054 0.148 1.467 1.290
H19 0.146 2.431 -2.093 -1.237 -2.054 1.123
H20 -0.998 -2.453 0.174 -2.967 -2.582 -0.553
H21 2.233 1.275 2.360 -3.726 -1.185 -2.293
H22 -0.481 -3.368 1.555 -2.569 1.292 -2.527
H23 -1.084 -0.904 -0.101 -0.777 1.889 -0.987

Bond to hydrogen, length, relaxed length, force on H away from its neighbour:
C1–H12 0.920 1.082 9.342
C1–H13 1.175 1.080 -2.699
C2–H14 1.052 1.084 0.931
C3–H15 1.118 1.097 -0.586
O4–H16 0.983 0.963 -1.058
C5–H17 1.166 1.091 -1.789
C5–H18 1.191 1.091 -2.131
C7–H19 1.214 1.083 -3.103
C8–H20 1.016 1.082 2.637
C9–H21 1.276 1.081 -3.477
C10–H22 1.255 1.080 -3.362
C11–H23 1.115 1.083 -1.345